**Conformers (computed, gas phase, atoms numbered as in the SMILES, hydrogens last, from a machine-learned potential, ±0.004 eV)**

C[C@H](CC[C@H](c1cnc2c(c1)CC2)P(C)C)c1nnon1:

conformer,shape,energy above the lowest (eV)
1,C1-C2-C3-C4 -177°; C2-C3-C4-C5 -58°; C3-C4-C5-C6 -55°; C4-C5-C6-C7 122°; C4-C5-P14-C15 -70°,0.000
2,C1-C2-C3-C4 -178°; C2-C3-C4-C5 -55°; C3-C4-C5-C6 -53°; C4-C5-C6-C7 137°; C4-C5-P14-C15 -178°,0.058
3,C1-C2-C3-C4 64°; C2-C3-C4-C5 175°; C3-C4-C5-C6 -61°; C4-C5-C6-C7 123°; C4-C5-P14-C15 -72°,0.062
4,C1-C2-C3-C4 64°; C2-C3-C4-C5 175°; C3-C4-C5-C6 -63°; C4-C5-C6-C7 120°; C4-C5-P14-C15 -172°,0.064
5,C1-C2-C3-C4 172°; C2-C3-C4-C5 173°; C3-C4-C5-C6 -61°; C4-C5-C6-C7 138°; C4-C5-P14-C15 178°,0.070

C[C@H](CC[C@@H](c1cnc2c(c1)CC2)P(C)C)c1nnon1:

conformer,shape,energy above the lowest (eV)
1,C1-C2-C3-C4 176°; C2-C3-C4-C5 180°; C3-C4-C5-C6 61°; C4-C5-C6-C7 -120°; C4-C5-P14-C15 70°,0.000
2,C1-C2-C3-C4 178°; C2-C3-C4-C5 -54°; C3-C4-C5-C6 82°; C4-C5-C6-C7 -135°; C4-C5-P14-C15 -72°,0.004
3,C1-C2-C3-C4 179°; C2-C3-C4-C5 92°; C3-C4-C5-C6 64°; C4-C5-C6-C7 -120°; C4-C5-P14-C15 175°,0.033
4,C1-C2-C3-C4 67°; C2-C3-C4-C5 -180°; C3-C4-C5-C6 63°; C4-C5-C6-C7 -122°; C4-C5-P14-C15 173°,0.042
5,C1-C2-C3-C4 64°; C2-C3-C4-C5 176°; C3-C4-C5-C6 61°; C4-C5-C6-C7 -122°; C4-C5-P14-C15 72°,0.048

C[C@](CC[C@]1(F)CCCOC1)(C[N+](=O)[O-])c1ccccc1:

conformer,shape,energy above the lowest (eV)
1,C1-C2-C3-C4 70°; C2-C3-C4-C5 -173°; C3-C4-C5-F6 62°; C1-C2-C12-N13 62°; C2-C12-N13-O14 -89°; C4 on C5 equatorial; F6 on C5 axial,0.000
2,C1-C2-C3-C4 65°; C2-C3-C4-C5 179°; C3-C4-C5-F6 57°; C1-C2-C12-N13 -66°; C2-C12-N13-O14 -95°; C4 on C5 equatorial; F6 on C5 axial,0.013
3,C1-C2-C3-C4 -178°; C2-C3-C4-C5 -166°; C3-C4-C5-F6 61°; C1-C2-C12-N13 -53°; C2-C12-N13-O14 74°; C4 on C5 equatorial; F6 on C5 axial,0.096
4,C1-C2-C3-C4 81°; C2-C3-C4-C5 -76°; C3-C4-C5-F6 78°; C1-C2-C12-N13 57°; C2-C12-N13-O14 -97°; C4 on C5 equatorial; F6 on C5 axial,0.123
5,C1-C2-C3-C4 180°; C2-C3-C4-C5 -169°; C3-C4-C5-F6 56°; C1-C2-C12-N13 62°; C2-C12-N13-O14 88°,0.152

C[C@H](CCC[C@]12CCCNC[C@H]1OCC2)Oc1nnsn1:

conformer,shape,energy above the lowest (eV)
1,C1-C2-C3-C4 -177°; C2-C3-C4-C5 -62°; C3-C4-C5-C6 -174°; C4-C5-C6-C7 -55°; C1-C2-O16-C17 -114°,0.000
2,C1-C2-C3-C4 -173°; C2-C3-C4-C5 -58°; C3-C4-C5-C6 -177°; C4-C5-C6-C7 -180°; C1-C2-O16-C17 -85°,0.068
3,C1-C2-C3-C4 -178°; C2-C3-C4-C5 -179°; C3-C4-C5-C6 179°; C4-C5-C6-C7 176°; C1-C2-O16-C17 -144°,0.078
4,C1-C2-C3-C4 -179°; C2-C3-C4-C5 -58°; C3-C4-C5-C6 -64°; C4-C5-C6-C7 -43°; C1-C2-O16-C17 -83°,0.079
5,C1-C2-C3-C4 -61°; C2-C3-C4-C5 -174°; C3-C4-C5-C6 -176°; C4-C5-C6-C7 -54°; C1-C2-O16-C17 -162°,0.081

C[C@](CCCC1CCC1)(OC(=O)n1ncnn1)c1[nH]nnc1Cl:

conformer,shape,energy above the lowest (eV)
1,C1-C2-C3-C4 -163°; C2-C3-C4-C5 -65°; C3-C4-C5-C6 -62°; C4-C5-C6-C7 -76°; C1-C2-O10-C11 65°,0.000
2,C1-C2-C3-C4 -61°; C2-C3-C4-C5 -165°; C3-C4-C5-C6 68°; C4-C5-C6-C7 166°; C1-C2-O10-C11 -178°,0.076
3,C1-C2-C3-C4 65°; C2-C3-C4-C5 177°; C3-C4-C5-C6 180°; C4-C5-C6-C7 -174°; C1-C2-O10-C11 174°; hydrogen bond N19-H···O12 2.02 Å,0.082
4,C1-C2-C3-C4 -176°; C2-C3-C4-C5 177°; C3-C4-C5-C6 179°; C4-C5-C6-C7 -174°; C1-C2-O10-C11 -67°,0.111
5,C1-C2-C3-C4 67°; C2-C3-C4-C5 -75°; C3-C4-C5-C6 -54°; C4-C5-C6-C7 -70°; C1-C2-O10-C11 61°,0.138

C[C@](CCC[C@H]1CC[C@@H]2OCC[C@H]12)(NN)Oc1nnco1:

conformer,shape,energy above the lowest (eV)
1,C1-C2-C3-C4 -65°; C2-C3-C4-C5 179°; C3-C4-C5-C6 177°; C4-C5-C6-C7 63°; C1-C2-N14-N15 -59°; hydrogen bond N14-H···N18 2.21 Å,0.000
2,C1-C2-C3-C4 53°; C2-C3-C4-C5 -97°; C3-C4-C5-C6 174°; C4-C5-C6-C7 61°; C1-C2-N14-N15 -172°; hydrogen bond N14-H···N18 2.22 Å,0.085
3,C1-C2-C3-C4 -57°; C2-C3-C4-C5 -77°; C3-C4-C5-C6 -66°; C4-C5-C6-C7 178°; C1-C2-N14-N15 178°; hydrogen bond N15-H···N18 2.03 Å,0.178
4,C1-C2-C3-C4 -168°; C2-C3-C4-C5 -63°; C3-C4-C5-C6 -173°; C4-C5-C6-C7 179°; C1-C2-N14-N15 -40°; hydrogen bond N15-H···N18 2.03 Å,0.189
5,C1-C2-C3-C4 63°; C2-C3-C4-C5 -179°; C3-C4-C5-C6 177°; C4-C5-C6-C7 61°; C1-C2-N14-N15 -59°,0.215